A relaxed molecule: calculated positions (bohr); atoms in the order of the SMILES, hydrogens last

## CS(=O)(=O)O[C@@H]1CCC[C@@H](N)C1

| atom | x (bohr) | y (bohr) | z (bohr) |
| --- | --- | --- | --- |
| C1 | 1.919 | -6.776 | -0.305 |
| S2 | 2.222 | -3.771 | -1.676 |
| O3 | 0.538 | -3.603 | -3.772 |
| O4 | 4.829 | -3.180 | -2.032 |
| O5 | 1.157 | -2.166 | 0.596 |
| C6 | 1.979 | 0.476 | 0.806 |
| C7 | 0.938 | 1.378 | 3.318 |
| C8 | -1.940 | 1.564 | 3.285 |
| C9 | -2.846 | 3.192 | 1.088 |
| C10 | -1.879 | 2.177 | -1.422 |
| N11 | -2.650 | 3.868 | -3.467 |
| C12 | 0.992 | 2.043 | -1.385 |
| H13 | 3.131 | -6.879 | 1.344 |
| H14 | 2.513 | -8.122 | -1.737 |
| H15 | -0.049 | -7.073 | 0.186 |
| H16 | 4.037 | 0.450 | 0.815 |
| H17 | 1.751 | 3.243 | 3.673 |
| H18 | 1.587 | 0.124 | 4.817 |
| H19 | -2.739 | -0.332 | 3.118 |
| H20 | -2.600 | 2.341 | 5.074 |
| H21 | -4.909 | 3.273 | 1.060 |
| H22 | -2.165 | 5.131 | 1.306 |
| H23 | -2.608 | 0.254 | -1.674 |
| H24 | -4.559 | 3.980 | -3.531 |
| H25 | -2.096 | 3.144 | -5.151 |
| H26 | 1.710 | 1.309 | -3.172 |
| H27 | 1.734 | 3.959 | -1.170 |

C10 [C@@H]: H23, N11, C12 clockwise seen from C9